# Computed reaction energies (isolated molecules, 298.15 K, ±0.7 kcal/mol)

| reaction | type | heat of reaction (kcal/mol) | ΔG (kcal/mol) |
| --- | --- | --- | --- |
| CSCNC(=O)C(N)Cc1ccccc1 + O (water) = CSCN + NC(Cc1ccccc1)C(=O)O | hydrolysis of the C(=O)-N bond | 8.9 | 6.7 |
| CSCNC(=O)C(N)Cl + O (water) = CSCN + NC(Cl)C(=O)O | hydrolysis of the C(=O)-N bond | 8.7 | 6.8 |